## Heats of reaction, calculated (isolated molecules, 298.15 K, ±0.9 kcal/mol)

reaction: type; reaction enthalpy (kcal/mol)
O=C(OCCc1ccccc1)c1ccccc1 + ClCl = O=C(OCCc1ccccc1Cl)c1ccccc1 + Cl: chlorination of the aromatic ring; -30.3
O=C(OCCc1ccccc1)c1ccccc1 + C = Cc1ccccc1 + O=COCCc1ccccc1: exchange of groups with methane; 10.4
O=C(OCCc1ccccc1)c1ccccc1 + C = CCOC(=O)c1ccccc1 + Cc1ccccc1: exchange of groups with methane; 2.9
O=C(OCCc1ccccc1)c1ccccc1 + O[N+](=O)[O-] = O=C(OCCc1ccccc1)c1cccc([N+](=O)[O-])c1 + O: nitration of the aromatic ring with nitric acid; -30.2
C=CC1C(=O)OCC1CCO + O = CC(O)C1C(=O)OCC1CCO: addition of water to the C=C bond; -12.7
C=CC1C(=O)OCC1CCO + C=CC=C = O=C1OCC(CCO)C1C1CC=CCC1: Diels-Alder reaction with 1,3-butadiene; -39.6
C=CC1C(=O)OCC1CCO + BrBr = O=C1OCC(CCO)C1C(Br)CBr: addition of bromine to the C=C bond; -29.4
C=CC1C(=O)OCC1CCO + O = O=C1OCC(CCO)C1CCO: addition of water to the C=C bond; -10.6
C#CCC1(C(=O)OC(Cl)OCS(C)(=O)=O)CCCO1 + O = C#CCC1(C(=O)OC(O)OCS(C)(=O)=O)CCCO1 + Cl: exchange of chlorine for hydroxyl; -6.5
C#CCC1(C(=O)OC(Cl)OCS(C)(=O)=O)CCCO1 + ClCl = C#CCC1(C(=O)OC(Cl)(Cl)OCS(C)(=O)=O)CCCO1 + Cl: chlorination of a saturated carbon; -21.6
C#CCC1(C(=O)OC(Cl)OCS(C)(=O)=O)CCCO1 + [H][H] = C=CCC1(C(=O)OC(Cl)OCS(C)(=O)=O)CCCO1: hydrogenation of the C#C bond to C=C; -41.2
C#CCC1(C(=O)OC(Cl)OCS(C)(=O)=O)CCCO1 + C = C#CCC1(C)CCCO1 + CS(=O)(=O)COC(Cl)OC=O: exchange of groups with methane; 6.4
COCC(=O)C=CCN(C)C + C = C=CC(=O)COC + CCN(C)C: exchange of groups with methane; 6.0
COCC(=O)C=CCN(C)C + C=CC=C = COCC(=O)C1CC=CCC1CN(C)C: Diels-Alder reaction with 1,3-butadiene; -38.7
COCC(=O)C=CCN(C)C + O = COCC(=O)C(O)CCN(C)C: addition of water to the C=C bond; -11.7
COCC(=O)C=CCN(C)C + C = CC=CCN(C)C + COCC=O: exchange of groups with methane; 10.1
OCCCC=C=CC1CCC1 + [H][H] = CCC(C)C=C=CCCCO: opening of the four-membered ring with hydrogen; -35.4
OCCCC=C=CC1CCC1 + ClCl = OCCCC=C=CC1CC(Cl)C1 + Cl: chlorination of a saturated carbon; -32.5
OCCCC=C=CC1CCC1 + C=CC=C = OCCCC=C1CC=CCC1C1CCC1: Diels-Alder reaction with 1,3-butadiene; -50.6
OCCCC=C=CC1CCC1 + Br = OCCCC(Br)C=CC1CCC1: addition of hydrogen bromide to the C=C bond; -28.9
CC(=O)OCOC(=O)c1cccc([N+](=O)[O-])c1 + O = CC(=O)OCO + O=C(O)c1cccc([N+](=O)[O-])c1: hydrolysis of the C(=O)-O bond; -1.5
CC(=O)OCOC(=O)c1cccc([N+](=O)[O-])c1 + ClCl = CC(=O)OCOC(=O)c1cc(Cl)cc([N+](=O)[O-])c1 + Cl: chlorination of the aromatic ring; -27.3
CC(=O)OCOC(=O)c1cccc([N+](=O)[O-])c1 + O = CC(=O)O + O=C(OCO)c1cccc([N+](=O)[O-])c1: hydrolysis of the C(=O)-O bond; -1.7
CC(=O)OCOC(=O)c1cccc([N+](=O)[O-])c1 + O[N+](=O)[O-] = CC(=O)OCOC(=O)c1cc([N+](=O)[O-])ccc1[N+](=O)[O-] + O: nitration of the aromatic ring with nitric acid; -20.0
CN(C)CC(=O)c1cccc(C#N)c1 + [H][H] = CN(C)CC(O)c1cccc(C#N)c1: hydrogenation of the C=O bond; -17.0
CN(C)CC(=O)c1cccc(C#N)c1 + O = CN(C)CC(O)(O)c1cccc(C#N)c1: hydration of the carbonyl group; -7.6
CN(C)CC(=O)c1cccc(C#N)c1 + ClCl = CN(C)CC(=O)c1cc(C#N)ccc1Cl + Cl: chlorination of the aromatic ring; -25.3
CN(C)CC(=O)c1cccc(C#N)c1 + ClCl = CN(C)CC(=O)c1cc(Cl)cc(C#N)c1 + Cl: chlorination of the aromatic ring; -27.8
O=C1CC(Cc2ccccc2)CCN1C(F)(F)F + C = CC1CCN(C(F)(F)F)C(=O)C1 + Cc1ccccc1: exchange of groups with methane; 3.3
O=C1CC(Cc2ccccc2)CCN1C(F)(F)F + ClCl = O=C1CC(Cc2ccccc2)CC(Cl)N1C(F)(F)F + Cl: chlorination of a saturated carbon; -30.7
O=C1CC(Cc2ccccc2)CCN1C(F)(F)F + O[N+](=O)[O-] = O=C1CC(Cc2ccccc2[N+](=O)[O-])CCN1C(F)(F)F + O: nitration of the aromatic ring with nitric acid; -28.0
O=C1CC(Cc2ccccc2)CCN1C(F)(F)F + ClCl = O=C1CC(Cc2ccc(Cl)cc2)CCN1C(F)(F)F + Cl: chlorination of the aromatic ring; -29.2